Calculated positions (Å), relaxed molecules. Atoms in the order of the SMILES, hydrogens last

## O=CCCO[N+](=O)[O-]

13
O=CCCO[N+](=O)[O-]
O -0.709 2.080 1.601
C 0.253 1.934 0.887
C 0.408 0.789 -0.073
C -0.779 -0.148 -0.017
O -0.711 -1.156 -1.042
N 0.178 -2.201 -0.747
O 0.742 -2.176 0.319
O 0.252 -3.008 -1.628
H 1.085 2.657 0.910
H 0.528 1.200 -1.078
H 1.337 0.268 0.166
H -1.701 0.374 -0.257
H -0.883 -0.613 0.958

Double bonds: O1=C2, N6=O7

Angles: O1–C2–C3 124°, C2–C3–C4 112°, C3–C4–O5 112°, C4–O5–N6 114°, O5–N6–O7 118°, O5–N6–O8 113°, O7–N6–O8 129°

## C#C/C=C/C=N\NC(C)=O

18
C#C/C=C/C=N\NC(C)=O
C -0.957 -4.665 1.314
C -1.144 -3.472 1.277
C -1.384 -2.073 1.257
C -0.607 -1.196 0.592
C -0.902 0.222 0.614
N -0.266 1.184 0.037
N 0.830 0.895 -0.699
C 1.541 1.884 -1.347
C 1.034 3.286 -1.182
O 2.515 1.579 -2.002
H -0.788 -5.713 1.341
H -2.240 -1.713 1.814
H 0.242 -1.580 0.041
H -1.765 0.540 1.185
H 1.177 -0.047 -0.820
H 1.009 3.560 -0.130
H 0.015 3.364 -1.556
H 1.693 3.948 -1.733

Double bonds: C3=C4, C5=N6, C8=O10
Triple bond: C1#C2

Angles: C1–C2–C3 179°, C2–C3–C4 123°, C3–C4–C5 121°, C4–C5–N6 129°, C5–N6–N7 119°, N6–N7–C8 121°, N7–C8–C9 116°, N7–C8–O10 119°, C9–C8–O10 124°

C3=C4 E: C2 and C5 on opposite sides
C5=N6 Z: C4 and N7 on the same side

## C[S@@](=O)[C@@H](O)[C@@H](O)CC=O

20
C[S@@](=O)[C@@H](O)[C@@H](O)CC=O
C 1.170 -0.492 2.257
S -0.510 -1.089 2.057
O -1.315 -0.374 3.100
C -0.982 -0.094 0.567
O -1.198 1.209 1.002
C 0.043 -0.107 -0.542
O 0.357 -1.464 -0.785
C -0.508 0.584 -1.780
C 0.473 0.600 -2.915
O 1.526 0.001 -2.901
H 1.801 -0.939 1.492
H 1.170 0.594 2.205
H 1.483 -0.821 3.245
H -1.907 -0.580 0.235
H -1.530 1.116 1.917
H 0.925 0.445 -0.204
H 1.031 -1.463 -1.473
H -0.798 1.611 -1.546
H -1.412 0.074 -2.130
H 0.186 1.191 -3.799

Double bonds: S2=O3, C9=O10

Angles: C1–S2–O3 105°, C1–S2–C4 99°, O3–S2–C4 100°, S2–C4–O5 107°, S2–C4–C6 114°, O5–C4–C6 110°, C4–C6–O7 107°, C4–C6–C8 110°, O7–C6–C8 112°, C6–C8–C9 113°, C8–C9–O10 124°

C4 [C@@H]: H14, O5, C6 clockwise seen from S2
C6 [C@@H]: H16, O7, C8 clockwise seen from C4

## NC[C@@H]1C(=O)NC(=O)[C@@H]1O

18
NC[C@@H]1C(=O)NC(=O)[C@@H]1O
N -0.841 -1.620 0.157
C -0.749 -0.664 1.255
C -0.179 0.661 0.751
C -1.077 1.180 -0.363
O -2.206 1.579 -0.261
N -0.375 1.084 -1.561
C 0.863 0.509 -1.414
O 1.585 0.085 -2.283
C 1.186 0.521 0.072
O 1.898 -0.629 0.453
H 0.040 -2.103 0.048
H -1.551 -2.312 0.340
H -1.752 -0.463 1.629
H -0.136 -1.013 2.089
H -0.166 1.383 1.565
H -0.822 1.209 -2.455
H 1.784 1.422 0.254
H 2.499 -0.828 -0.274

Double bonds: C4=O5, C7=O8

Angles: N1–C2–C3 110°, C2–C3–C4 108°, C2–C3–C9 114°, C4–C3–C9 103°, C3–C4–O5 127°, C3–C4–N6 108°, O5–C4–N6 125°, C4–N6–C7 113°, N6–C7–O8 128°, N6–C7–C9 107°, O8–C7–C9 125°, C3–C9–C7 104°, C3–C9–O10 114°, C7–C9–O10 111°

## CSC[C@@H](C=O)N=O

15
CSC[C@@H](C=O)N=O
C 1.433 1.837 0.767
S 2.007 0.151 0.489
C 0.456 -0.758 0.592
C -0.456 -0.592 -0.602
C -1.480 -1.721 -0.733
O -1.406 -2.753 -0.126
N -1.248 0.675 -0.508
O -1.777 0.965 -1.555
H 2.325 2.456 0.830
H 0.809 2.197 -0.047
H 0.886 1.904 1.704
H 0.728 -1.808 0.682
H -0.076 -0.482 1.503
H 0.093 -0.558 -1.548
H -2.294 -1.513 -1.448

Double bonds: C5=O6, N7=O8

Angles: C1–S2–C3 101°, S2–C3–C4 115°, C3–C4–C5 113°, C3–C4–N7 111°, C5–C4–N7 106°, C4–C5–O6 123°, C4–N7–O8 112°

C4 [C@@H]: H14, C5, N7 clockwise seen from C3

## CC[C@@H]1C(=O)NC(=O)[C@@H]1c1ccncc1

27
CC[C@@H]1C(=O)NC(=O)[C@@H]1c1ccncc1
C 0.189 1.150 2.413
C -0.813 1.297 1.278
C -0.137 1.612 -0.046
C -1.113 1.948 -1.163
O -2.161 2.534 -1.078
N -0.554 1.486 -2.345
C 0.613 0.761 -2.179
O 1.310 0.348 -3.068
C 0.805 0.559 -0.676
C 0.488 -0.879 -0.341
C 1.456 -1.703 0.218
C 1.138 -3.027 0.507
N -0.058 -3.569 0.277
C -0.982 -2.773 -0.269
C -0.763 -1.442 -0.594
H -0.321 0.976 3.358
H 0.793 2.053 2.518
H 0.863 0.311 2.242
H -1.409 0.389 1.185
H -1.511 2.108 1.488
H 0.450 2.528 0.086
H -0.949 1.682 -3.251
H 1.848 0.749 -0.437
H 2.447 -1.327 0.425
H 1.882 -3.680 0.943
H -1.947 -3.225 -0.456
H -1.563 -0.864 -1.037

Double bonds: C4=O5, C7=O8
Aromatic bonds: C10:C11, C10:C15, C11:C12, C12:N13, N13:C14, C14:C15

Angles: C1–C2–C3 112°, C2–C3–C4 114°, C2–C3–C9 119°, C4–C3–C9 104°, C3–C4–O5 128°, C3–C4–N6 107°, O5–C4–N6 125°, C4–N6–C7 114°, N6–C7–O8 125°, N6–C7–C9 107°, O8–C7–C9 127°, C3–C9–C7 104°, C3–C9–C10 115°, C7–C9–C10 109°, C9–C10–C11 121°, C9–C10–C15 122°, C11–C10–C15 117°, C10–C11–C12 119°, C11–C12–N13 124°, C12–N13–C14 117°, N13–C14–C15 124°, C10–C15–C14 119°